Computed electron affinities of radicals (isolated molecules, 298.15 K, ±0.4 kcal/mol)

| radical | anion | electron affinity (kcal/mol) |
| --- | --- | --- |
| N#C[C]1CN1 | N#C[C-]1CN1 | 39.4 |
| N#CC1C[N]1 | N#CC1C[N-]1 | 41.9 |
| [NH]C1CN1 | [NH-]C1CN1 | 25.4 |
| NC1C[N]1 | NC1C[N-]1 | 23.1 |
| [O]C(=O)C1CN1 | O=C([O-])C1CN1 | 86.4 |
| O=C(O)[C]1CN1 | O=C(O)[C-]1CN1 | 34.3 |